Electron affinities of radicals, calculated (gas phase, 298.15 K, from a machine-learned potential, ±0.02 eV)

| radical | anion | electron affinity (eV) |
| --- | --- | --- |
| [CH2]C(=O)C1CCC(C(F)(F)F)C1 | [CH2-]C(=O)C1CCC(C(F)(F)F)C1 | 2.245 |
| CC(=O)[C]1CCC(C(F)(F)F)C1 | CC(=O)[C-]1CCC(C(F)(F)F)C1 | 1.758 |
| CC(C)C1C[C](C=O)CCC1N(C)C | CC(C)C1C[C-](C=O)CCC1N(C)C | 1.692 |
| O=C([CH]c1cccs1)OP(=O)(O)O | O=C([CH-]c1cccs1)OP(=O)(O)O | 2.855 |
| [O]P(=O)(O)OC(=O)Cc1cccs1 | O=C(Cc1cccs1)OP(=O)([O-])O | 4.899 |
| [O]C(=O)c1ccc(CO)o1 | O=C([O-])c1ccc(CO)o1 | 3.822 |
| [O]Cc1ccc(C(=O)O)o1 | O=C(O)c1ccc(C[O-])o1 | 2.613 |
| [CH2]C(=O)Nc1ccc2cccc(S)c2c1 | [CH2-]C(=O)Nc1ccc2cccc(S)c2c1 | 2.139 |
| CC(=O)[N]c1ccc2cccc(S)c2c1 | CC(=O)[N-]c1ccc2cccc(S)c2c1 | 2.888 |
| CC(=O)Nc1ccc2cccc([S])c2c1 | CC(=O)Nc1ccc2cccc([S-])c2c1 | 2.605 |
| [CH2]C(=O)C=CC(C)(C)C | [CH2-]C(=O)C=CC(C)(C)C | 1.958 |
| CC(COC(F)(F)F)C1([N]O)CCCCCC1 | CC(COC(F)(F)F)C1([N-]O)CCCCCC1 | 0.904 |
| CC(COC(F)(F)F)C1(N[O])CCCCCC1 | CC(COC(F)(F)F)C1(N[O-])CCCCCC1 | 0.977 |